## Computed geometry (gas phase, Å, at the energy minimum)

23
C7H14SSi
C 0.2651 0.0826 1.2982
H 0.6602 1.0533 -1.2387
H 1.0423 -2.5167 -0.5141
H -0.3549 -2.6563 -1.5833
H 0.2609 -0.1205 2.3667
H 0.7346 -1.2766 -1.7239
H -2.2193 -1.7642 2.1244
C 1.0377 1.1183 0.9095
H -1.6907 0.6758 -1.3405
C 1.1960 1.5756 -0.4566
C 1.9632 2.6141 -0.8309
S 2.9006 3.5863 0.2895
C 0.2550 -1.9520 -1.0149
H -2.2396 -2.9569 0.8263
Si -0.7928 -1.0348 0.2333
C -1.6007 -2.2675 1.3799
H 2.0291 2.9008 -1.8695
H 3.4323 4.3851 -0.6378
H -2.7752 -0.7093 -1.2144
H -2.7275 0.4999 0.0702
H -0.8535 -2.8587 1.9114
H 1.5935 1.6713 1.6623
C -2.1165 -0.0498 -0.6469

Structure: C[Si](C)(C)/C=C\C=C/S

24
C7H13NO2Si
H -3.0183 -1.1280 2.3137
H -0.6644 -0.8943 -1.3561
H 0.9788 1.2352 0.0845
H -0.2969 1.2218 2.3768
Si -0.8117 -0.9153 1.2185
H -0.5910 -3.0623 2.4288
C 1.7967 2.0598 -2.3088
H 2.2696 2.6891 -1.5737
H -0.7326 -3.3352 0.6940
H 0.7996 -2.7926 1.3765
H -0.2971 -0.1357 3.4976
C -0.0026 0.1782 2.4950
C -0.2825 -0.3615 -0.4860
N 2.1686 2.4155 -3.6645
C 0.5576 0.6606 -0.7346
C 0.9538 1.0518 -2.0731
H 0.5546 0.5054 -2.9181
O 2.9441 3.3589 -3.7748
O 1.7040 1.7764 -4.5977
H -3.0063 0.2375 1.1964
C -2.6701 -0.7902 1.3364
C -0.2832 -2.6902 1.4504
H 1.0853 0.1228 2.4392
H -3.1559 -1.4075 0.5796

Structure: C[Si](C)(C)/C=C/C=C/[N+](=O)[O-]

24
C7H13NO2Si
C -1.1313 0.4075 0.3080
H -4.3195 1.3505 1.4255
H 0.7756 0.2407 -2.3322
H -0.9600 1.0564 -0.5369
H 2.7645 0.6395 1.4289
C -0.2063 -0.4940 0.6947
C 1.5616 0.4293 -1.6001
H 0.7640 -2.7427 -1.4436
Si 1.4427 -0.7380 -0.1522
C 2.8007 -0.3936 1.0819
N -3.5315 2.3519 -0.2305
C 1.5520 -2.5113 -0.7264
H -0.4563 -1.1123 1.5569
O -4.5545 3.0281 -0.2173
H 2.7164 -1.0434 1.9540
H 1.4572 -3.2035 0.1114
H -2.5194 -0.1382 1.8576
C -2.3916 0.5357 1.0173
H 2.5213 0.3073 -2.1046
O -2.6281 2.4736 -1.0479
H 3.7812 -0.5639 0.6343
C -3.4342 1.3530 0.8136
H 2.5118 -2.7029 -1.2085
H 1.4836 1.4702 -1.2837

Structure: C[Si](C)(C)/C=C/C=C\[N+](=O)[O-]

24
C7H13NO2Si
C -0.2196 0.7764 -1.6571
C -1.3746 0.4344 1.8310
O -0.3005 2.2607 -4.8532
H 1.8644 -1.8003 2.5788
H -1.0061 0.2450 -1.1343
C 1.0192 -1.1636 2.8438
Si 0.0596 -0.6533 1.3288
H -1.0193 1.3263 2.3484
H 0.3869 -1.7207 3.5363
O 1.3709 2.2889 -3.4696
H -1.1772 -2.7786 1.1180
C -0.5620 -2.1786 0.4450
C 1.0570 0.8629 -0.9728
H 1.8507 1.3930 -1.4753
C -0.6041 1.2439 -2.8536
H 1.4089 -0.2940 3.3748
H -1.1670 -1.9391 -0.4296
H -1.5915 1.1000 -3.2574
H -1.9633 0.7640 0.9742
H 0.2702 -2.7991 0.1108
N 0.2273 1.9840 -3.7813
H 2.2570 0.4425 0.6454
C 1.2556 0.3074 0.2419
H -2.0425 -0.1021 2.5070

Structure: C[Si](C)(C)/C=C\C=C/[N+](=O)[O-]

33
C14H17NSi
N -0.6834 -5.2881 -4.0192
C 2.4695 -2.7374 -1.4009
H -1.8331 3.1708 3.3499
C 1.9800 -0.1504 1.1539
H 2.4263 -3.9852 -3.1481
H 0.1701 0.1576 -0.0103
H -1.4583 1.6569 -1.2707
H 2.6135 0.3417 1.8835
C -0.2611 -3.2223 -1.2197
C 0.3647 -2.4153 -0.2818
H -3.2401 3.2524 2.2922
C 1.8546 -3.5413 -2.3465
H -0.2124 4.8445 1.2925
H -1.6259 4.9138 0.2417
Si -1.2204 2.5949 1.0177
H -0.2077 -2.0118 0.5409
C -0.1624 -4.6154 -3.2333
C 2.4315 -1.2977 0.6112
C 0.7477 0.5450 0.8217
H 3.5329 -2.5515 -1.4677
H -2.6366 1.6871 2.8402
C -0.7436 4.3237 0.4945
C 0.4816 -3.7816 -2.2608
H -2.3809 0.7049 -0.1038
C -2.0895 1.7184 -0.3831
H -1.3183 -3.4312 -1.1459
H -0.0919 4.2998 -0.3794
C 0.3240 1.6518 1.4634
H -2.9967 2.2580 -0.6602
C 1.7352 -2.1445 -0.3670
H 3.4218 -1.6345 0.8946
C -2.3359 2.6831 2.5135
H 0.9449 2.0039 2.2871

Structure: C[Si](C)(C)/C=C/C=C\c1ccc(C#N)cc1

29
C11H16OSi
C 2.0901 -1.6940 3.7012
H 2.1432 -1.0253 4.5421
Si -1.2186 1.2448 -1.8785
C -1.8551 1.0898 -3.6278
H -0.4213 -1.1453 -2.2392
H 3.0912 -3.5931 4.3785
C 0.3055 0.0960 0.8583
C 0.1882 -0.7626 -0.3042
H 0.4037 2.7907 -0.7861
H -0.1170 1.0896 0.7697
H -1.0407 0.8835 -4.3240
C 2.5832 -3.0297 3.6171
C 2.2826 -3.4579 2.3666
C -0.4111 -0.3895 -1.4566
H -3.3764 0.7811 -0.7598
H 2.4493 -4.3804 1.8425
C 1.5228 -1.4065 2.4915
C 0.8793 -0.1974 2.0460
O 1.6383 -2.4881 1.6661
C 0.0212 2.6432 -1.7964
H 0.6113 -1.7543 -0.2189
H 0.8728 0.5709 2.8087
H -2.3471 2.0077 -3.9521
H -2.3342 1.7211 0.3015
H -3.1704 2.5119 -1.0348
H -2.5776 0.2763 -3.7101
H -0.4326 3.5804 -2.1232
H 0.8742 2.4386 -2.4446
C -2.6547 1.5984 -0.7333

Structure: C[Si](C)(C)/C=C\C=C/c1ccco1